## Proton affinities (calculated, isolated molecules, 298.15 K, machine-learned potential, ±0.5 kcal/mol)

### CCC1CC(C=O)OC1=O

| ion formed | atom | proton affinity (kcal/mol) |
| --- | --- | --- |
| CCC1CC(C=O)OC1=[OH+] | O | 200.2 |
| CCC1CC(C=[OH+])OC1=O | O | 187.4 |
| CCC1CC(C=O)[OH+]C1=O | O | 186.2 |

### CSCC(=O)OCN

| ion formed | atom | proton affinity (kcal/mol) |
| --- | --- | --- |
| CSCC(=O)OC[NH3+] | N | 212.9 |
| CSCC(=[OH+])OCN | O | 206.6 |
| C[SH+]CC(=O)OCN | S | 203.3 |

### C=CCNC(=O)C(CC=O)Cc1ccccc1

| ion formed | atom | proton affinity (kcal/mol) |
| --- | --- | --- |
| C=CCNC(=[OH+])C(CC=O)Cc1ccccc1 | O | 223.4 |

### CN(C)c1cnc(O)cn1

| ion formed | atom | proton affinity (kcal/mol) |
| --- | --- | --- |
| CN(C)c1cnc(O)c[nH+]1 | N | 222.1 |
| C[NH+](C)c1cnc(O)cn1 | N | 220.1 |
| CN(C)c1c[nH+]c(O)cn1 | N | 218.3 |
| CN(C)c1cnc([OH2+])cn1 | O | 181.2 |